Bond dissociation enthalpies, calculated (gas phase, 298.15 K, machine-learned potential, ±0.02 eV):

CC(=O)CC(C=O)C=COc1ccccc1

bond: radicals formed; bond dissociation enthalpy (eV)
C-H: CC(=O)CC(C=O)C=COc1cc[c]cc1 + [H]; 4.929
C-H: CC(=O)CC(C=O)C=COc1[c]cccc1 + [H]; 4.892
C-H: CC(=O)CC(C=O)C=COc1c[c]ccc1 + [H]; 4.888
C-H: CC(=O)CC([C]=COc1ccccc1)C=O + [H]; 4.881
C-H: CC(=O)CC(C=O)C=[C]Oc1ccccc1 + [H]; 4.723
C-H: [CH2]C(=O)CC(C=O)C=COc1ccccc1 + [H]; 4.197
C-C: CC(=O)C[CH]C=O + [CH]=COc1ccccc1; 4.126
C-H: CC(=O)[CH]C(C=O)C=COc1ccccc1 + [H]; 4.099
C-H: CC(=O)CC([C]=O)C=COc1ccccc1 + [H]; 3.943
C-C: [CH3] + O=[C]CC(C=O)C=COc1ccccc1; 3.719
C-C: C[C]=O + [CH2]C(C=O)C=COc1ccccc1; 3.694
C-O: [CH]=CC(C=O)CC(C)=O + [O]c1ccccc1; 3.482
C-O: CC(=O)CC(C=O)C=C[O] + [c]1ccccc1; 3.356
C-H: CC(=O)C[C](C=O)C=COc1ccccc1 + [H]; 3.282
C-C: CC(=O)C[CH]C=COc1ccccc1 + [CH]=O; 2.944
C-C: [CH2]C(C)=O + O=C[CH]C=COc1ccccc1; 2.721

CC(=O)CC=CC(C=O)C(C)(C)C

C-H: CC(=O)C[C]=CC(C=O)C(C)(C)C + [H]; 4.737
C-H: CC(=O)CC=[C]C(C=O)C(C)(C)C + [H]; 4.695
C-H: [CH2]C(C)(C)C(C=O)C=CCC(C)=O + [H]; 4.414
C-H: [CH2]C(=O)CC=CC(C=O)C(C)(C)C + [H]; 4.187
C-C: [CH2]C(C)=O + [CH]=CC(C=O)C(C)(C)C; 4.152
C-C: [CH]=CCC(C)=O + CC(C)(C)[CH]C=O; 3.948
C-H: CC(=O)CC=CC([C]=O)C(C)(C)C + [H]; 3.824
C-C: C[C](C)C(C=O)C=CCC(C)=O + [CH3]; 3.775
C-C: [CH3] + CC(C)(C)C(C=O)C=CC[C]=O; 3.669
C-H: CC(=O)CC=C[C](C=O)C(C)(C)C + [H]; 3.540
C-H: CC(=O)[CH]C=CC(C=O)C(C)(C)C + [H]; 3.484
C-C: C[C]=O + [CH2]C=CC(C=O)C(C)(C)C; 2.996
C-C: CC(=O)CC=C[CH]C(C)(C)C + [CH]=O; 2.902
C-C: CC(=O)CC=C[CH]C=O + C[C](C)C; 2.802

CC(=O)NC=CC(C=O)C(C)=O

C-N: CC([NH])=O + [CH]=CC(C=O)C(C)=O; 4.890
C-H: CC(=O)NC=[C]C(C=O)C(C)=O + [H]; 4.867
C-H: CC(=O)N[C]=CC(C=O)C(C)=O + [H]; 4.865
C-H: [CH2]C(=O)NC=CC(C=O)C(C)=O + [H]; 4.350
C-H: [CH2]C(=O)C(C=O)C=CNC(C)=O + [H]; 4.281
N-H: CC(=O)[N]C=CC(C=O)C(C)=O + [H]; 4.224
C-C: [CH]=CNC(C)=O + CC(=O)[CH]C=O; 4.039
C-H: CC(=O)NC=CC([C]=O)C(C)=O + [H]; 4.000
C-C: [CH3] + CC(=O)C(C=O)C=CN[C]=O; 3.917
C-C: CC(=O)NC=CC([C]=O)C=O + [CH3]; 3.757
C-N: C[C]=O + CC(=O)C(C=O)C=C[NH]; 3.562
C-H: CC(=O)NC=C[C](C=O)C(C)=O + [H]; 3.301
C-C: CC(=O)[CH]C=CNC(C)=O + [CH]=O; 2.632
C-C: CC(=O)NC=C[CH]C=O + C[C]=O; 2.395